## Computed conformers (gas phase, atoms numbered as in the SMILES, hydrogens last, from a machine-learned potential, ±0.1 kcal/mol)

### C=CO[C@@H](C#CC)/C=C\[S@@](C)=O

conformer: shape | relative energy (kcal/mol)
1: C1-C2-O3-C4 -4°; C2-O3-C4-C5 74°; O3-C4-C8-C9 149°; C8-C9-S10-C11 102° | 0.00
2: C1-C2-O3-C4 -6°; C2-O3-C4-C5 161°; O3-C4-C8-C9 132°; C8-C9-S10-C11 -124° | 0.23
3: C1-C2-O3-C4 0°; C2-O3-C4-C5 163°; O3-C4-C8-C9 145°; C8-C9-S10-C11 99° | 0.44
4: C1-C2-O3-C4 -175°; C2-O3-C4-C5 66°; O3-C4-C8-C9 144°; C8-C9-S10-C11 100° | 1.61

### C=CO[C@@H](C#CC)/C=C\[S@](C)=O

1: C1-C2-O3-C4 -2°; C2-O3-C4-C5 74°; O3-C4-C8-C9 152°; C8-C9-S10-C11 102° | 0.00
2: C1-C2-O3-C4 -3°; C2-O3-C4-C5 163°; O3-C4-C8-C9 147°; C8-C9-S10-C11 93° | 0.04
3: C1-C2-O3-C4 -3°; C2-O3-C4-C5 72°; O3-C4-C8-C9 68°; C8-C9-S10-C11 -105° | 0.45
4: C1-C2-O3-C4 -1°; C2-O3-C4-C5 73°; O3-C4-C8-C9 94°; C8-C9-S10-C11 -101° | 0.58
5: C1-C2-O3-C4 164°; C2-O3-C4-C5 161°; O3-C4-C8-C9 119°; C8-C9-S10-C11 112° | 1.32

### COC[C@@H](Cl)CCC(C)(C)C

1: C1-O2-C3-C4 -180°; O2-C3-C4-Cl5 174°; C3-C4-C6-C7 175°; C4-C6-C7-C8 -176°; C6-C7-C8-C9 -60° | 0.00
2: C1-O2-C3-C4 -179°; O2-C3-C4-Cl5 -179°; C3-C4-C6-C7 -54°; C4-C6-C7-C8 -177°; C6-C7-C8-C9 -61° | 0.38
3: C1-O2-C3-C4 177°; O2-C3-C4-Cl5 -70°; C3-C4-C6-C7 171°; C4-C6-C7-C8 -178°; C6-C7-C8-C9 61° | 1.24
4: C1-O2-C3-C4 -177°; O2-C3-C4-Cl5 67°; C3-C4-C6-C7 175°; C4-C6-C7-C8 -176°; C6-C7-C8-C9 -61° | 1.27
5: C1-O2-C3-C4 -76°; O2-C3-C4-Cl5 -175°; C3-C4-C6-C7 -55°; C4-C6-C7-C8 -177°; C6-C7-C8-C9 -179° | 1.40

### C#CN(O)c1nc(C#N)nn1C(=O)NCC

1: C2-N3-O4-H18 -138°; C2-N3-C5-N6 -4°; N10-N11-C12-O13 173°; N11-C12-N14-C15 -178°; C12-N14-C15-C16 82°; hydrogen bond O4-H···O13 1.78 Å | 0.00
2: C2-N3-O4-H18 -138°; C2-N3-C5-N6 -4°; N10-N11-C12-O13 171°; N11-C12-N14-C15 178°; C12-N14-C15-C16 155°; hydrogen bond O4-H···O13 1.78 Å | 0.37
3: C2-N3-O4-H18 95°; C2-N3-C5-N6 -123°; N10-N11-C12-O13 -170°; N11-C12-N14-C15 -174°; C12-N14-C15-C16 82° | 5.55
4: C2-N3-O4-H18 116°; C2-N3-C5-N6 128°; N10-N11-C12-O13 164°; N11-C12-N14-C15 174°; C12-N14-C15-C16 -80° | 6.69
5: C2-N3-O4-H18 -117°; C2-N3-C5-N6 -128°; N10-N11-C12-O13 -164°; N11-C12-N14-C15 -175°; C12-N14-C15-C16 -160° | 7.13

### O=CBC[SiH3]

1: O1-C2-B3-C4 -80°; C2-B3-C4-Si5 81° | 0.00
2: O1-C2-B3-C4 80°; C2-B3-C4-Si5 93° | 0.31
3: O1-C2-B3-C4 1°; C2-B3-C4-Si5 180° | 6.31

### CC(C)(C)[C@@H]1CCC=C[C@@H]1C(=O)O

1: C1-C2-C5-C6 -68°; C9-C10-C11-O12 -59°; C10-C11-O13-H31 -178° | 0.00
2: C1-C2-C5-C6 49°; C9-C10-C11-O12 139°; C10-C11-O13-H31 8° | 2.49
3: C1-C2-C5-C6 -158°; C9-C10-C11-O12 -18°; C10-C11-O13-H31 179° | 2.93
4: C1-C2-C5-C6 -158°; C9-C10-C11-O12 158°; C10-C11-O13-H31 179° | 4.47